Reaction thermochemistry (calculated, gas phase, 298.15 K, machine-learned potential, ±2 kJ/mol)

reaction                                              reaction enthalpy (kJ/mol)  ΔG (kJ/mol)
ClC1(Cl)CCCCC1 ⇌ ClC1=CCCCC1 + hydrogen chloride, Cl  58                          10